Distorted molecules, calculated positions (Å) and forces (eV/Å, ±0.009). Atoms in the order of the SMILES, hydrogens last

O=C(C[C@H]1CO1)[C@@H](O)Oc1ccccc1

Energy above the relaxed shape: 1.62 eV

atom x y z Fx Fy Fz
O1 3.19 0.19 1.75 -1.41 -0.31 -1.63
C2 2.33 -0.07 0.88 4.26 0.29 3.05
C3 2.69 -0.40 -0.48 0.58 2.26 -2.76
C4 1.68 -1.21 -1.21 -2.24 1.49 -1.17
C5 2.06 -2.35 -2.07 0.43 -0.12 -0.03
O6 1.51 -2.49 -0.74 0.10 -1.62 0.43
C7 0.99 -0.10 1.30 -7.40 0.14 0.00
O8 0.68 0.17 2.61 2.99 0.27 0.92
O9 0.34 0.95 0.51 -0.31 0.04 -0.38
C10 -1.07 1.01 0.43 2.63 0.65 -2.36
C11 -1.53 1.75 -0.70 1.16 -0.58 1.18
C12 -2.84 1.82 -0.98 -2.05 -1.90 3.72
C13 -3.82 1.22 -0.11 4.45 -1.44 0.80
C14 -3.32 0.41 0.93 -0.45 0.34 0.06
C15 -1.92 0.31 1.20 -2.91 0.45 -0.54
H16 3.65 -0.88 -0.49 0.47 -0.18 0.07
H17 2.82 0.64 -1.03 -0.21 -1.91 0.92
H18 0.68 -0.70 -1.43 1.72 -0.54 0.20
H19 3.15 -2.58 -2.12 -1.16 0.04 -0.17
H20 1.38 -2.71 -2.87 0.76 0.39 0.60
H21 0.39 -1.03 1.10 1.10 0.35 -0.42
H22 1.59 0.44 2.92 -1.20 -0.08 0.42
H23 -0.86 2.28 -1.33 0.75 0.15 -0.18
H24 -3.24 2.40 -1.68 -1.00 2.21 -3.21
H25 -4.82 1.21 -0.33 -2.45 0.31 -0.53
H26 -4.02 -0.13 1.60 0.59 0.48 -0.63
H27 -1.62 -0.23 2.01 0.80 -1.19 1.66

Bond to hydrogen, length, relaxed length, force on H away from its neighbour:
C3–H16 1.07 1.08 0.50
C3–H17 1.18 1.09 -2.13
C4–H18 1.14 1.08 -1.78
C5–H19 1.12 1.08 -1.13
C5–H20 1.11 1.07 -1.02
C7–H21 1.12 1.09 -0.80
O8–H22 1.00 0.97 -0.98
C11–H23 1.06 1.08 0.66
C12–H24 0.99 1.09 3.96
C13–H25 1.02 1.08 2.50
C14–H26 1.11 1.09 -0.99
C15–H27 1.02 1.08 2.19

N[C@H]1CCC[C@H](O[N+](=O)[O-])C1

Energy above the relaxed shape: 4.94 eV

atom x y z Fx Fy Fz
N1 -0.76 0.79 -1.82 -4.32 1.18 -2.82
C2 -1.21 -0.37 -0.99 -6.19 8.39 4.21
C3 -0.42 -1.39 -1.20 3.74 -12.43 -4.73
C4 1.06 -1.32 -1.12 -0.59 5.72 4.22
C5 1.35 -0.80 0.55 -9.72 -3.61 -3.73
C6 0.62 0.45 0.77 -4.02 -1.52 1.88
O7 0.77 0.71 2.22 -0.08 0.18 -1.05
N8 0.40 2.10 2.61 4.05 -6.03 3.59
O9 0.72 2.18 3.80 -1.79 1.93 -2.21
O10 0.13 2.71 1.67 -1.84 4.43 -1.58
C11 -0.95 0.16 0.52 0.16 -0.47 -0.77
H12 -1.47 1.63 -1.59 2.08 -2.16 -0.39
H13 -1.18 0.53 -2.84 1.56 0.76 2.65
H14 -2.44 -0.53 -0.95 3.11 -0.05 -0.68
H15 -0.49 -1.86 -2.33 -0.60 1.19 1.94
H16 -0.76 -2.38 -0.65 0.46 2.00 -0.55
H17 1.60 -2.19 -1.15 1.07 -2.05 -0.80
H18 1.39 -0.42 -1.70 0.25 -1.36 0.17
H19 2.24 -0.65 0.62 10.42 1.12 1.19
H20 0.93 -1.64 1.13 0.50 0.55 0.02
H21 0.96 1.20 0.12 0.49 1.36 -0.31
H22 -1.58 1.05 0.60 0.35 -0.01 0.31
H23 -1.38 -0.62 1.22 0.91 0.90 -0.56

Bond to hydrogen, length, relaxed length, force on H away from its neighbour:
N1–H12 1.12 1.02 -3.01
N1–H13 1.13 1.01 -3.14
C2–H14 1.24 1.10 -3.10
C3–H15 1.23 1.09 -2.21
C3–H16 1.18 1.10 -2.06
C4–H17 1.02 1.10 2.33
C4–H18 1.12 1.10 -1.11
C5–H19 0.91 1.09 10.52
C5–H20 1.10 1.09 -0.60
C6–H21 1.05 1.08 1.32
C11–H22 1.09 1.09 -0.19
C11–H23 1.13 1.10 -1.31

C[S@](=O)[C@@H]1N[C@@H]1c1ccc([N+](=O)[O-])cc1

Energy above the relaxed shape: 2.98 eV

atom x y z Fx Fy Fz
C1 3.30 -1.97 -0.70 -0.01 0.00 0.01
S2 2.19 -0.56 -0.68 0.02 -0.01 0.00
O3 3.02 0.65 -0.89 0.00 0.00 -0.01
C4 1.90 -0.62 1.09 -0.02 -0.01 0.00
N5 0.94 -1.63 1.53 0.05 -0.01 0.06
C6 0.58 -0.21 1.63 -0.04 -0.21 -0.06
C7 -0.52 0.28 0.75 1.12 -0.95 0.86
C8 -0.74 1.65 0.64 5.77 -3.87 4.59
C9 -1.70 1.82 -0.14 -3.46 15.39 -2.13
C10 -2.54 1.23 -0.87 -3.31 -6.05 -3.03
N11 -3.61 1.74 -1.73 0.14 0.86 0.15
O12 -4.29 0.92 -2.33 0.20 -0.07 0.16
O13 -3.77 2.95 -1.78 0.05 -0.12 0.04
C14 -2.34 -0.14 -0.78 -0.75 -1.17 -0.67
C15 -1.33 -0.61 0.04 0.02 -0.17 0.00
H16 4.15 -1.76 -0.06 0.00 0.00 0.00
H17 3.63 -2.10 -1.73 0.00 -0.01 0.00
H18 2.75 -2.85 -0.36 0.01 0.01 -0.01
H19 2.79 -0.41 1.67 -0.01 0.00 0.00
H20 1.21 -2.00 2.43 0.01 -0.01 -0.02
H21 0.61 0.24 2.61 -0.01 0.02 0.02
H22 -0.11 2.34 1.18 -0.37 0.25 -0.30
H23 -1.94 3.20 -0.28 0.53 -3.69 0.28
H24 -2.98 -0.80 -1.34 0.05 -0.21 0.03
H25 -1.14 -1.67 0.13 0.00 0.04 0.00

Bond to hydrogen, length, relaxed length, force on H away from its neighbour:
C1–H16 1.08 1.08 0.00
C1–H17 1.09 1.09 0.00
C1–H18 1.09 1.09 -0.02
C4–H19 1.08 1.08 -0.01
N5–H20 1.01 1.01 -0.01
C6–H21 1.08 1.08 0.03
C8–H22 1.08 1.08 -0.21
C9–H23 1.41 1.08 -3.74
C14–H24 1.08 1.08 0.08
C15–H25 1.08 1.08 -0.04